Electron affinities of radicals, computed (isolated molecules, 298.15 K, from a machine-learned potential, ±0.5 kcal/mol)

radical,anion,electron affinity (kcal/mol)
CP(C)C(O)C([O])C[SiH3],CP(C)C(O)C([O-])C[SiH3],65.5
CP(C)CC([O])C(O)S(C)(=O)=O,CP(C)CC([O-])C(O)S(C)(=O)=O,78.5
CP(C)CC(O)[C](O)S(C)(=O)=O,CP(C)CC(O)[C-](O)S(C)(=O)=O,45.0
CP(C)CC(O)C([O])S(C)(=O)=O,CP(C)CC(O)C([O-])S(C)(=O)=O,82.5
[CH2]S(=O)(=O)C(O)C(O)CP(C)C,[CH2-]S(=O)(=O)C(O)C(O)CP(C)C,65.1
CP(C)CC([O])C(O)c1ccc(Cl)cc1,CP(C)CC([O-])C(O)c1ccc(Cl)cc1,71.7
CP(C)CC(O)C([O])c1ccc(Cl)cc1,CP(C)CC(O)C([O-])c1ccc(Cl)cc1,71.1
[CH2]S(=O)(=O)C(O)C(O)CCl,[CH2-]S(=O)(=O)C(O)C(O)CCl,64.8
CS(=O)(=O)[C](O)C(O)CCl,CS(=O)(=O)[C-](O)C(O)CCl,49.4
CS(=O)(=O)C([O])C(O)CCl,CS(=O)(=O)C([O-])C(O)CCl,86.2
[CH2]S(=O)(=O)CC(O)C(O)C#N,[CH2-]S(=O)(=O)CC(O)C(O)C#N,68.8
CS(=O)(=O)[CH]C(O)C(O)C#N,CS(=O)(=O)[CH-]C(O)C(O)C#N,69.1
CS(=O)(=O)CC([O])C(O)C#N,CS(=O)(=O)CC([O-])C(O)C#N,85.8
CS(=O)(=O)CC(O)[C](O)C#N,CS(=O)(=O)CC(O)[C-](O)C#N,42.6
CS(=O)(=O)CC(O)C([O])C#N,CS(=O)(=O)CC(O)C([O-])C#N,89.2
[CH2]S(=O)(=O)CC(O)C(O)OC(F)(F)F,[CH2-]S(=O)(=O)CC(O)C(O)OC(F)(F)F,69.4
CS(=O)(=O)[CH]C(O)C(O)OC(F)(F)F,CS(=O)(=O)[CH-]C(O)C(O)OC(F)(F)F,66.4
CS(=O)(=O)CC([O])C(O)OC(F)(F)F,CS(=O)(=O)CC([O-])C(O)OC(F)(F)F,89.8